# Reaction enthalpies from bond strengths, calculated (isolated molecules, 298.15 K, bond dissociation enthalpies in kJ/mol, from a machine-learned potential, ±3 kJ/mol)

CCC(Cc1ccc(C#N)cc1)=NO + chlorine, ClCl → N#Cc1ccc(Cl)cc1 + CCC(CCl)=NO; broken C-C in CCC(Cc1ccc(C#N)cc1)=NO 381.4, Cl-Cl in chlorine, ClCl 242.0; formed C-Cl in N#Cc1ccc(Cl)cc1 404.0, C-Cl in CCC(CCl)=NO 294.9; ΔH 623.4 - 698.9 = -75.5 kJ/mol